**Tautomeric equilibria (calculated, gas phase, 298.15 K, ±0.8 kcal/mol)**

| tautomer A | tautomer B | ΔH (A to B) (kcal/mol) | ΔG (A to B) (kcal/mol) |
| --- | --- | --- | --- |
| CS(=O)(=O)CC=C(O)c1ccccc1 | CS(=O)(=O)CCC(=O)c1ccccc1 | -6.4 | -7.4 |
| CS(=O)(=O)CCc1cc[nH]n1 | CS(=O)(=O)CCc1ccn[nH]1 | -0.7 | -0.2 |
| CS(=O)(=O)CC=C1N=C(Br)NO1 | CS(=O)(=O)CCc1nc(Br)no1 | -26.8 | -27.2 |
| CS(=O)(=O)CC=C1NC(Br)=NO1 | CS(=O)(=O)CCc1nc(Br)no1 | -16.8 | -17.6 |
| CS(=O)(=O)CN(B(O)O)c1cccc(CCC=C2N=CNN2)c1 | CS(=O)(=O)CN(B(O)O)c1cccc(CCCc2nc[nH]n2)c1 | -35.8 | -35.3 |
| CS(=O)(=O)CN(B(O)O)c1cccc(CCCc2ncn[nH]2)c1 | CS(=O)(=O)CN(B(O)O)c1cccc(CCCc2nc[nH]n2)c1 | -0.4 | 0.1 |
| CS(=O)(=O)CN(B(O)O)c1cccc(CCCc2nnc[nH]2)c1 | CS(=O)(=O)CN(B(O)O)c1cccc(CCCc2nc[nH]n2)c1 | -10.5 | -9.7 |
| CS(=O)(=O)CN(B(O)O)c1cccc(CCC=C2NC=NN2)c1 | CS(=O)(=O)CN(B(O)O)c1cccc(CCCc2nc[nH]n2)c1 | -34.6 | -33.9 |
| CS(=O)(=O)COB(O)C=C(O)NC1=CNC(=N)C1 | CS(=O)(=O)COB(O)CC(=O)Nc1c[nH]c(N)c1 | -24.5 | -25.0 |
| CS(=O)(=O)COB(O)CC(O)=Nc1c[nH]c(N)c1 | CS(=O)(=O)COB(O)CC(=O)Nc1c[nH]c(N)c1 | -14.5 | -15.1 |
| CS(=O)(=O)COB(O)CC(=O)NC1=CNC(=N)C1 | CS(=O)(=O)COB(O)CC(=O)Nc1c[nH]c(N)c1 | -8.6 | -9.0 |
| CS(=O)(=O)COB(O)CC(O)=NC1=CN=C(N)C1 | CS(=O)(=O)COB(O)CC(=O)Nc1c[nH]c(N)c1 | -14.0 | -14.6 |